Geometry, calculated (isolated molecules, Å, at the energy minimum)

25
C9H13NO2
C 1.35 -0.75 0.80
C -0.85 -0.51 0.33
C -2.87 -1.86 0.88
H 2.29 -1.14 1.14
H 4.26 2.45 -1.35
C 4.26 2.30 -0.27
H -0.55 1.39 -0.58
N -0.17 0.58 -0.12
H -2.23 -1.59 -1.80
H -2.80 0.25 0.56
C 2.07 1.52 -0.23
H -3.76 -0.78 -1.48
H -2.64 -1.81 1.94
H -3.95 -1.92 0.76
H -2.44 -2.77 0.47
O 1.71 2.53 -0.80
C -2.68 -0.71 -1.35
O 3.34 1.27 0.10
H -2.33 0.16 -1.89
H 5.23 1.96 0.07
H -0.14 -2.31 1.36
C -2.33 -0.64 0.14
C 1.17 0.45 0.16
C 0.08 -1.36 0.91
H 3.99 3.24 0.22
SMILES: COC(=O)c1ccc(C(C)C)[nH]1

19
C7H9NO2
C 0.03 0.02 2.16
H -2.51 2.40 -2.95
C -0.17 0.16 -0.07
H 1.85 -1.72 3.30
O 0.08 -0.14 -2.38
H -0.87 1.99 -3.52
H 2.92 -1.57 1.91
H 1.30 -1.27 -0.46
O -1.42 1.35 -1.62
H 1.69 -2.84 1.95
C 0.93 -0.87 1.59
C 1.90 -1.80 2.22
C -0.47 0.42 -1.46
C -1.75 1.63 -2.98
H -0.10 0.17 3.22
C -0.66 0.67 1.12
N 0.79 -0.77 0.24
H -2.12 0.74 -3.48
H -1.43 1.42 1.21
SMILES: COC(=O)c1ccc(C)[nH]1

23
C9H11NO2
C -0.28 -0.04 -1.60
H 3.01 -0.20 1.45
O -2.23 1.79 0.92
H -3.03 3.79 -0.58
H -3.75 3.21 -2.11
C 0.72 -1.01 0.18
H 0.97 -2.49 1.76
C 0.70 -0.98 -1.20
H -4.24 2.50 -0.55
H 3.19 -3.26 1.02
N -0.22 -0.13 0.62
H 2.99 -1.46 2.77
H -0.44 0.10 1.58
H -0.57 0.23 -2.60
H 1.31 -1.58 -1.85
O -2.40 1.96 -1.32
C 2.89 -2.28 0.70
C 2.76 -1.21 1.74
C -1.87 1.46 -0.19
C -0.84 0.47 -0.44
H 3.23 -1.98 -0.28
C -3.42 2.93 -1.12
C 1.52 -1.81 1.12
SMILES: COC(=O)c1ccc(C2CC2)[nH]1

16
C6H6FNO2
C -0.71 -0.54 -0.49
O -1.05 -1.40 0.48
C 1.02 0.55 1.11
O -1.22 -0.52 -1.59
F 2.30 3.06 -1.01
C 1.71 2.08 -0.34
C 0.32 0.39 -0.06
H 0.89 -0.04 2.00
C -2.06 -2.34 0.10
H -2.22 -2.96 0.97
H -1.73 -2.94 -0.75
H -2.98 -1.81 -0.17
H 0.42 1.44 -1.89
C 1.92 1.64 0.94
N 0.77 1.34 -0.95
H 2.62 2.05 1.64
SMILES: COC(=O)c1ccc(F)[nH]1

22
C8H9NO4
H 0.59 -0.47 -3.02
H -0.31 0.89 0.85
C 0.19 -1.07 0.20
C 0.11 -1.69 1.51
H 0.50 -4.70 2.54
H -0.71 -3.55 3.16
C 0.49 -1.55 -1.06
H -1.36 4.04 -2.48
H 1.01 -3.24 3.42
O 0.37 -3.01 1.46
C 0.42 -0.47 -1.96
C -0.58 4.18 -1.74
O -0.17 -1.09 2.52
C 0.29 -3.66 2.73
N -0.06 0.28 0.09
O -0.61 2.86 0.27
C -0.44 2.94 -0.92
O -0.10 1.89 -1.71
H 0.35 4.36 -2.28
C 0.08 0.63 -1.21
H -0.81 5.01 -1.10
H 0.74 -2.58 -1.29
SMILES: COC(=O)c1ccc(OC(C)=O)[nH]1

17
C6H7NO2S
N -1.38 -0.49 -0.40
O 0.02 -0.91 1.96
H 1.10 1.39 -1.37
C -0.16 0.07 -0.17
C 2.36 0.19 2.45
H 3.28 0.76 2.39
H -0.94 1.17 -3.17
C -1.82 -0.12 -1.64
H -3.01 -1.78 -2.76
O 1.68 0.42 1.21
C 0.50 -0.20 1.11
H 2.57 -0.87 2.57
C 0.19 0.83 -1.27
C -0.87 0.71 -2.20
H 1.75 0.53 3.28
H -1.87 -1.08 0.25
S -3.39 -0.61 -2.25
SMILES: COC(=O)c1ccc(S)[nH]1